## Conformers, calculated (isolated molecules, atoms numbered as in the SMILES, hydrogens last, machine-learned potential, ±0.004 eV)

### C#CCNS(=O)(=O)c1cccc(C(C)C)c1

conformer: shape | ΔE (eV)
- 1: C2-C3-N4-S5 88°; C3-N4-S5-O6 -178°; N4-S5-C8-C9 -82°; C11-C12-C13-C14 121° | 0.000
- 2: C2-C3-N4-S5 -88°; C3-N4-S5-O6 178°; N4-S5-C8-C9 82°; C11-C12-C13-C14 59° | 0.006
- 3: C2-C3-N4-S5 -180°; C3-N4-S5-O6 50°; N4-S5-C8-C9 -85°; C11-C12-C13-C14 -116° | 0.040
- 4: C2-C3-N4-S5 -180°; C3-N4-S5-O6 178°; N4-S5-C8-C9 -94°; C11-C12-C13-C14 -120° | 0.047
- 5: C2-C3-N4-S5 180°; C3-N4-S5-O6 178°; N4-S5-C8-C9 85°; C11-C12-C13-C14 63° | 0.050

### C#CCNS(=O)(=O)c1cccc(C(F)(F)F)c1

- 1: C2-C3-N4-S5 -85°; C3-N4-S5-O6 -47°; N4-S5-C8-C9 85°; C11-C12-C13-F14 161° | 0.000
- 2: C2-C3-N4-S5 87°; C3-N4-S5-O6 50°; N4-S5-C8-C9 -81°; C11-C12-C13-F14 -96° | 0.006
- 3: C2-C3-N4-S5 179°; C3-N4-S5-O6 179°; N4-S5-C8-C9 -95°; C11-C12-C13-F14 -91° | 0.061
- 4: C2-C3-N4-S5 177°; C3-N4-S5-O6 179°; N4-S5-C8-C9 -92°; C11-C12-C13-F14 25° | 0.062
- 5: C2-C3-N4-S5 179°; C3-N4-S5-O6 28°; N4-S5-C8-C9 -76°; C11-C12-C13-F14 119° | 0.080

### C#CCNS(=O)(=O)c1cccc(C(N)=O)c1

- 1: C2-C3-N4-S5 -85°; C3-N4-S5-O6 179°; N4-S5-C8-C9 80°; C11-C12-C13-N14 161°; C12-C13-N14-H24 -19° | 0.000
- 2: C2-C3-N4-S5 88°; C3-N4-S5-O6 52°; N4-S5-C8-C9 95°; C11-C12-C13-N14 -170°; C12-C13-N14-H24 15° | 0.041
- 3: C2-C3-N4-S5 177°; C3-N4-S5-O6 178°; N4-S5-C8-C9 85°; C11-C12-C13-N14 162°; C12-C13-N14-H24 -173° | 0.056
- 4: C2-C3-N4-S5 -179°; C3-N4-S5-O6 -162°; N4-S5-C8-C9 72°; C11-C12-C13-N14 163°; C12-C13-N14-H24 -20° | 0.082
- 5: C2-C3-N4-S5 178°; C3-N4-S5-O6 163°; N4-S5-C8-C9 107°; C11-C12-C13-N14 161°; C12-C13-N14-H24 -20° | 0.085

### C#CCNS(=O)(=O)c1cccc(CC)c1

- 1: C2-C3-N4-S5 87°; C3-N4-S5-O6 -176°; N4-S5-C8-C9 100°; C11-C12-C13-C14 -90° | 0.000
- 2: C2-C3-N4-S5 180°; C3-N4-S5-O6 -50°; N4-S5-C8-C9 85°; C11-C12-C13-C14 -93° | 0.035
- 3: C2-C3-N4-S5 -180°; C3-N4-S5-O6 -178°; N4-S5-C8-C9 -85°; C11-C12-C13-C14 -90° | 0.036
- 4: C2-C3-N4-S5 -178°; C3-N4-S5-O6 -178°; N4-S5-C8-C9 91°; C11-C12-C13-C14 94° | 0.037
- 5: C2-C3-N4-S5 -179°; C3-N4-S5-O6 -31°; N4-S5-C8-C9 -111°; C11-C12-C13-C14 -88° | 0.066

### C#CCNS(=O)(=O)c1cccc(O)c1

- 1: C2-C3-N4-S5 86°; C3-N4-S5-O6 -178°; N4-S5-C8-C9 -79°; C11-C12-O13-H22 -179° | 0.000
- 2: C2-C3-N4-S5 88°; C3-N4-S5-O6 52°; N4-S5-C8-C9 98°; C11-C12-O13-H22 1° | 0.027
- 3: C2-C3-N4-S5 179°; C3-N4-S5-O6 -50°; N4-S5-C8-C9 82°; C11-C12-O13-H22 178° | 0.042
- 4: C2-C3-N4-S5 177°; C3-N4-S5-O6 179°; N4-S5-C8-C9 86°; C11-C12-O13-H22 1° | 0.058
- 5: C2-C3-N4-S5 -179°; C3-N4-S5-O6 -31°; N4-S5-C8-C9 66°; C11-C12-O13-H22 178° | 0.075

### C#CCNS(=O)(=O)c1cccc(OC)c1

- 1: C2-C3-N4-S5 88°; C3-N4-S5-O6 -176°; N4-S5-C8-C9 98°; C11-C12-O13-C14 180° | 0.000
- 2: C2-C3-N4-S5 178°; C3-N4-S5-O6 -50°; N4-S5-C8-C9 85°; C11-C12-O13-C14 178° | 0.035
- 3: C2-C3-N4-S5 -180°; C3-N4-S5-O6 -31°; N4-S5-C8-C9 -108°; C11-C12-O13-C14 -179° | 0.060